Distorted molecules: calculated forces (nN, ±0.014) and positions (pm); atoms in the order of the SMILES, hydrogens last

**C=C/C=C(\C(=O)SC)c1ccc(Cl)cc1**

Energy above the relaxed shape: 867 zJ

atom Fx Fy Fz x y z
C1 -7.277 -1.586 -21.475 -309.1 3.9 -274.3
C2 10.184 1.027 11.183 -272.6 -13.6 -161.5
C3 7.178 -2.982 4.238 -132.1 11.4 -148.8
C4 -1.034 1.604 -4.637 -59.1 18.2 -27.7
C5 -4.711 0.505 6.068 -123.9 29.4 96.2
O6 2.285 -0.893 -1.106 -237.4 73.8 118.6
S7 2.295 0.194 -4.025 -32.2 -38.6 241.3
C8 0.316 6.555 -0.576 -153.1 -23.2 361.3
C9 2.694 -9.585 -5.760 85.6 23.5 -19.7
C10 3.125 10.909 5.555 154.9 -110.0 -93.7
C11 0.691 8.586 6.015 289.7 -116.0 -108.2
C12 -2.228 -2.859 -1.969 374.3 -6.0 -41.8
Cl13 -1.988 -0.800 -0.215 550.7 5.8 -50.3
C14 7.515 6.186 4.669 306.0 91.5 21.8
C15 0.508 -7.914 -5.094 172.0 107.5 38.7
H16 -1.646 1.408 3.113 -242.8 -12.3 -369.2
H17 -0.141 0.763 -0.370 -414.7 -5.7 -297.9
H18 -3.484 -0.128 4.989 -331.0 2.1 -82.2
H19 -2.303 0.934 1.230 -60.5 -7.9 -235.3
H20 1.413 -1.026 3.676 -101.7 -36.4 449.1
H21 -4.534 -3.737 -0.388 -227.6 -87.9 345.1
H22 0.146 -1.444 -0.107 -191.2 81.9 362.3
H23 -5.317 -5.117 -3.527 103.8 -173.0 -148.1
H24 2.848 -5.111 -3.433 343.6 -184.9 -154.4
H25 -2.733 -4.875 -3.430 372.3 185.8 83.8
H26 -3.803 9.383 5.380 138.5 186.0 79.4

Bond to hydrogen, length, relaxed length, force on H away from its neighbour:
C1–H16 116.9 108.2 -3.656
C1–H17 108.6 107.9 0.150
C2–H18 99.7 107.9 5.987
C3–H19 113.9 108.6 -2.539
C8–H20 102.6 108.6 3.986
C8–H21 100.0 108.6 5.859
C8–H22 111.8 108.6 -1.408
C10–H23 97.7 108.2 8.047
C11–H24 98.9 108.0 6.715
C14–H25 130.9 108.1 -6.521
C15–H26 94.6 108.1 11.453

**CC#CCC(O)(O)CC(=O)O**

Energy above the relaxed shape: 1045 zJ

atom Fx Fy Fz x y z
C1 8.245 -2.752 6.406 178.0 224.9 299.0
C2 -12.488 -1.631 -8.608 104.6 173.0 192.3
C3 10.381 2.684 9.511 3.1 151.6 110.6
C4 -7.585 2.511 9.335 -77.9 96.1 6.5
C5 2.526 4.592 -17.917 -36.5 -36.4 -19.1
O6 -6.659 17.091 20.697 -63.5 -126.1 57.2
O7 -2.966 -3.748 -5.912 98.9 -23.4 -61.4
C8 -1.117 1.020 -4.485 -116.4 -66.2 -159.2
C9 0.508 -8.748 14.009 -81.2 -193.3 -230.7
O10 -1.325 8.705 -7.584 -59.7 -305.7 -146.5
O11 -0.006 1.097 -1.703 -83.2 -211.2 -356.5
H12 -0.158 -1.139 -3.025 148.2 304.1 375.7
H13 -1.523 3.221 -3.138 206.5 132.2 378.5
H14 -3.205 0.822 1.559 288.1 238.7 258.6
H15 -0.430 1.606 -4.230 -74.8 167.2 -66.8
H16 4.173 0.661 -2.463 -192.0 89.0 56.5
H17 4.200 -26.528 -9.438 -52.2 -199.8 33.2
H18 4.200 2.399 5.965 143.1 3.7 11.0
H19 3.624 0.216 -0.668 -232.1 -70.1 -137.6
H20 -0.815 0.026 3.180 -95.9 4.0 -248.9
H21 0.423 -2.103 -1.490 -67.3 -305.2 -352.9

Bond to hydrogen, length, relaxed length, force on H away from its neighbour:
C1–H12 114.2 108.8 -2.780
C1–H13 125.4 108.8 -4.717
C1–H14 118.1 108.8 -3.426
C4–H15 102.2 109.0 4.140
C4–H16 124.8 108.9 -4.841
O6–H17 78.3 96.7 28.458
O7–H18 89.0 96.4 7.664
C8–H19 117.8 109.1 -3.690
C8–H20 115.7 108.7 -2.593
O11–H21 95.4 96.7 2.086

**O=C1[C@@H]([C@@H]2CO2)CC[C@H]1c1ccc(Cl)cc1**

Energy above the relaxed shape: 90 zJ

atom Fx Fy Fz x y z
O1 -1.091 -0.069 0.249 204.6 -85.5 84.4
C2 3.300 0.803 -1.065 139.5 10.2 49.9
C3 0.810 -1.473 -0.373 196.4 112.7 -53.2
C4 -0.736 -1.018 0.878 215.5 36.1 -183.2
C5 1.459 2.024 -4.131 211.7 98.4 -311.1
O6 0.647 -0.493 0.939 96.6 28.0 -271.0
C7 0.029 1.439 1.160 92.4 222.0 -58.2
C8 1.891 -2.635 -0.965 -38.8 157.5 -13.5
C9 -1.473 -0.161 1.578 5.4 57.0 93.4
C10 1.160 -1.091 -5.185 -90.6 -54.5 124.5
C11 -2.828 -0.731 5.246 -152.8 -70.0 240.4
C12 1.531 2.960 1.365 -246.6 -175.0 266.2
C13 -1.798 -3.371 -0.259 -269.8 -259.9 164.9
Cl14 -0.166 -0.026 0.062 -381.9 -391.4 190.6
C15 1.537 3.829 1.316 -206.7 -256.3 42.2
C16 1.357 0.659 -1.567 -119.9 -150.4 22.5
H17 -1.099 -0.230 0.197 298.7 145.3 -24.4
H18 -0.528 0.695 0.306 270.0 -59.1 -176.5
H19 -0.045 -0.897 0.622 199.6 207.5 -324.0
H20 -1.062 0.145 1.595 270.2 57.2 -397.8
H21 -0.235 -0.401 -0.176 121.8 301.3 12.6
H22 -0.071 0.142 -0.859 83.3 270.7 -153.4
H23 -1.741 1.861 0.524 -109.8 222.1 27.5
H24 -0.191 0.386 0.121 -80.3 100.7 -97.3
H25 0.081 -0.250 -0.273 23.4 113.8 186.5
H26 0.027 0.110 0.138 -133.5 -0.7 321.1
H27 0.456 0.076 -0.856 -297.2 -184.0 362.8
H28 -0.547 -2.004 -1.986 -229.7 -323.0 -33.4
H29 -0.672 -0.277 1.398 -70.3 -138.7 -76.8

Bond to hydrogen, length, relaxed length, force on H away from its neighbour:
C3–H17 111.2 109.1 -1.028
C4–H18 109.9 108.5 -0.845
C5–H19 110.5 108.2 -0.953
C5–H20 112.4 108.2 -1.836
C7–H21 110.3 109.1 -0.464
C7–H22 107.3 108.7 0.832
C8–H23 104.4 108.8 2.542
C8–H24 109.4 109.0 -0.221
C9–H25 110.5 109.7 -0.345
C11–H26 108.1 108.2 0.178
C12–H27 109.4 107.8 -0.973
C15–H28 103.4 108.0 2.866
C16–H29 111.6 108.3 -1.571

**NC[C@H](CC(F)(F)F)C(N)=O**

Energy above the relaxed shape: 1031 zJ

atom Fx Fy Fz x y z
N1 -3.614 9.941 -1.752 -0.3 211.7 75.4
C2 -4.845 0.192 -0.429 5.4 120.8 -36.0
C3 -5.967 -8.386 -0.483 -3.8 -14.6 14.7
C4 -5.390 9.036 -2.404 59.2 -142.8 -78.9
C5 -13.149 -11.051 0.615 204.8 -149.6 -47.8
F6 7.810 12.505 1.125 271.4 -52.2 -57.9
F7 3.403 -4.943 -2.336 251.5 -235.6 -131.5
F8 3.692 -0.157 1.909 194.6 -203.6 76.1
C9 -12.182 -8.010 -0.251 -151.1 -45.2 39.5
N10 14.798 6.873 -1.475 -241.5 42.7 106.4
O11 5.960 7.260 1.394 -214.1 -161.3 7.0
H12 0.820 -3.521 -1.607 60.3 245.6 152.7
H13 -0.623 -3.724 1.926 -6.5 311.1 27.0
H14 9.521 1.592 -4.928 93.1 108.8 -73.5
H15 2.521 -0.072 5.357 -69.0 139.1 -135.9
H16 2.608 1.002 1.959 22.2 -35.9 114.9
H17 1.807 1.286 0.328 -8.2 -231.8 -70.5
H18 0.742 -2.429 1.969 42.8 -90.0 -181.7
H19 -4.429 -6.150 -1.088 -172.2 154.1 128.5
H20 -3.483 -1.250 0.173 -334.7 28.3 123.9

Bond to hydrogen, length, relaxed length, force on H away from its neighbour:
N1–H12 103.9 101.3 -1.866
N1–H13 110.7 101.1 -4.150
C2–H14 96.1 109.2 10.409
C2–H15 125.9 109.1 -5.751
C3–H16 105.7 109.5 2.297
C4–H17 112.0 108.8 -2.086
C4–H18 116.7 109.1 -2.937
N10–H19 133.0 101.1 -7.637
N10–H20 95.9 100.4 3.604